Geometry, computed (gas phase, Å, at the energy minimum)

**CC(C)[C@H]1CC[C@@H]([SiH3])C1, C8H18Si**

27
C8H18Si
H 1.43 0.15 1.41
H -2.08 -0.78 2.48
H 0.21 1.25 2.02
H -0.41 -0.83 3.06
H -2.62 -1.73 0.11
H -0.65 -0.38 -1.79
H -1.30 -2.42 -0.85
C 0.60 0.80 1.11
H 0.30 -1.95 0.97
C 0.51 1.41 -1.28
H -1.83 -3.23 0.62
H -1.31 -2.33 2.85
C 0.08 -0.05 -1.06
H -0.39 1.99 -1.48
C -0.66 -1.44 0.98
H 0.73 2.85 0.35
C -1.66 -2.25 0.16
C 1.08 1.85 0.09
H -1.40 0.48 0.39
H 0.94 -0.72 -1.12
H 2.93 0.87 -2.43
C -0.44 -0.05 0.38
H 2.17 1.90 0.08
H 2.08 3.08 -2.84
C -1.14 -1.34 2.43
Si 1.70 1.65 -2.70
H 1.12 1.19 -3.97

Rotational constants (GHz): 2.873, 0.677, 0.579

**CC(=O)C(=O)/C=C/[C@H](O)[S@@](C)=O, C7H10O4S**

22
C7H10O4S
C -2.14 2.38 2.75
O -0.53 0.10 2.44
C -0.55 0.82 1.46
C 0.24 0.57 0.24
C 1.93 -0.78 -0.97
H -2.76 3.26 2.62
C -1.46 2.05 1.45
S 1.54 -2.48 -1.65
C -0.23 -2.25 -1.84
H 2.99 -0.90 -0.68
H -0.42 -1.28 -2.31
H 2.09 -0.36 -2.81
O -1.60 2.69 0.43
H -0.57 -3.06 -2.48
H -0.71 -2.31 -0.87
H -2.74 1.53 3.08
H 0.12 1.25 -0.60
O 1.78 0.11 -2.02
C 1.10 -0.45 0.20
H 1.21 -1.08 1.08
H -1.39 2.55 3.52
O 2.11 -2.35 -3.02

Rotational constants (GHz): 2.038, 0.335, 0.321

**CC(=O)C(=O)/C=C\[C@H](O)[S@](C)=O, C7H10O4S**

22
C7H10O4S
C -1.91 1.22 2.93
H -2.78 1.48 3.52
C 0.75 -0.05 -1.63
C -2.34 0.76 1.58
O -3.49 0.66 1.22
H -1.08 -0.44 -2.74
H -1.35 0.42 3.43
H -2.68 -0.07 -0.95
C -0.73 -0.17 -1.75
H -1.23 2.06 2.84
H 1.70 -0.98 -3.00
O 1.90 -2.39 -1.85
H 3.50 -1.52 0.38
H 1.04 0.82 -1.05
C -1.62 0.02 -0.76
C -1.22 0.39 0.60
H 3.38 -0.23 -0.86
C 2.87 -0.74 -0.04
S 1.42 -1.55 -0.71
O -0.06 0.41 0.99
O 1.39 -0.06 -2.86
H 2.55 -0.04 0.73

Rotational constants (GHz): 1.681, 0.440, 0.389

**COC(=O)/C=C/C(=O)CCc1ccccc1, C13H14O3**

30
C13H14O3
C -1.74 1.16 -5.07
O 1.34 -0.66 5.39
C 0.49 -0.13 1.97
C 1.15 -0.09 6.69
H 1.67 -0.74 7.37
H -2.25 1.67 -5.87
C 0.72 -0.78 0.64
C -2.42 0.26 -4.25
H 1.34 0.90 -3.65
H -0.04 -1.89 -1.76
H 0.16 2.08 -5.48
C -0.38 1.39 -4.85
H -1.01 -0.05 -0.33
O 1.40 -1.79 0.54
C 0.06 -0.13 -0.54
H -0.10 0.77 2.01
H 0.09 -0.04 6.93
H 1.38 -0.90 -2.04
C 0.28 0.73 -3.82
H 1.60 -1.54 3.07
H 1.56 0.92 6.72
C 1.00 -0.64 3.09
O 0.11 1.03 4.55
H -2.29 -1.11 -2.61
C 0.75 0.02 4.39
C -0.40 -0.17 -3.00
H 0.42 0.91 -0.59
C 0.31 -0.86 -1.85
C -1.75 -0.40 -3.23
H -3.47 0.07 -4.42

Rotational constants (GHz): 1.784, 0.144, 0.140

**COC(=O)/C=C\C(=O)CCc1ccccc1, C13H14O3**

30
C13H14O3
H -3.89 1.42 -1.13
C -4.34 -0.68 -1.17
C -0.62 -1.16 0.95
C 3.10 -0.97 -0.11
H 3.34 4.60 0.13
C 1.87 -1.36 0.65
O 2.00 -1.85 1.75
C 3.52 0.29 -0.30
C -3.57 0.43 -0.84
C -2.72 -2.10 -0.09
H -0.45 -0.32 1.62
H -0.63 -2.07 1.56
H 1.73 3.85 -0.07
C 0.54 -1.22 -0.04
H -5.27 -0.56 -1.70
H 3.71 -1.79 -0.47
C -3.91 -1.95 -0.78
H 0.43 -2.09 -0.70
H -2.40 -3.09 0.21
C 2.71 3.76 0.41
H -1.77 1.14 0.11
C 2.76 1.44 0.21
C -2.37 0.27 -0.15
H 4.45 0.50 -0.82
O 3.38 2.59 -0.07
H -4.51 -2.82 -1.02
C -1.93 -1.00 0.24
H 0.55 -0.34 -0.68
O 1.71 1.37 0.80
H 2.58 3.71 1.48

Rotational constants (GHz): 0.888, 0.258, 0.213

**N#C[C@](N)(CS)Cc1ccccc1, C10H12N2S**

25
C10H12N2S
C 1.80 -0.52 2.51
C 0.58 0.24 -1.01
H 0.84 2.70 2.94
C 1.50 -0.66 1.16
S -2.78 -0.97 -3.16
C -0.92 -1.69 -0.68
C -0.84 -0.31 -1.22
C 1.57 0.68 3.15
C -1.13 -0.38 -2.73
H 2.23 -1.36 3.05
H 1.28 -0.43 -1.50
N -0.99 -2.78 -0.28
H 1.68 -1.61 0.66
C 0.95 0.40 0.44
H -2.74 0.25 -0.78
H 0.62 1.20 -1.52
H 0.30 2.44 0.54
N -1.80 0.59 -0.60
H 1.80 0.79 4.20
H -1.66 0.62 0.40
H -1.07 0.64 -3.12
H -0.37 -0.99 -3.22
H -2.60 -2.23 -2.75
C 0.72 1.61 1.10
C 1.03 1.75 2.45

Rotational constants (GHz): 1.732, 0.373, 0.340